## Effects of one substituent (computed, gas phase, 298.15 K, ±0.5 kcal/mol)

### Bond dissociation enthalpy

substituent: molecule | product | bond dissociation enthalpy (kcal/mol)
- dimethylamino: dimethylaminobenzene, CN(C)c1ccccc1 | CN(C)c1c[c]ccc1 + [H] | 112.1
- cyclopropyl: cyclopropylbenzene, c1ccc(C2CC2)cc1 | [c]1cccc(C2CC2)c1 + [H] | 112.4
- 4-methylphenyl: (4-methylphenyl)benzene, Cc1ccc(-c2ccccc2)cc1 | Cc1ccc(-c2c[c]ccc2)cc1 + [H] | 112.5
- hydroxymethyl: benzyl alcohol, OCc1ccccc1 | OCc1c[c]ccc1 + [H] | 112.5
- 2-oxopropyl: (2-oxopropyl)benzene, CC(=O)Cc1ccccc1 | CC(=O)Cc1c[c]ccc1 + [H] | 112.6
- oxiranyl: oxiranylbenzene, c1ccc(C2CO2)cc1 | [c]1cccc(C2CO2)c1 + [H] | 112.6
- bromo: bromobenzene, Brc1ccccc1 | Brc1c[c]ccc1 + [H] | 112.8
- chloromethyl: chloromethylbenzene, ClCc1ccccc1 | ClCc1c[c]ccc1 + [H] | 112.8
- chloro: chlorobenzene, Clc1ccccc1 | Clc1c[c]ccc1 + [H] | 112.9
- ethynyl: ethynylbenzene, C#Cc1ccccc1 | C#Cc1c[c]ccc1 + [H] | 112.9
- methoxycarbonyl: methoxycarbonylbenzene, COC(=O)c1ccccc1 | COC(=O)c1c[c]ccc1 + [H] | 112.9
- trifluoromethoxy: trifluoromethoxybenzene, FC(F)(F)Oc1ccccc1 | FC(F)(F)Oc1c[c]ccc1 + [H] | 113.1

substituent: molecule | product | bond dissociation enthalpy (kcal/mol)
- methoxycarbonyl: COC(=O)N1CCC([N+](=O)[O-])CC1=O | COC(=O)N1CC[C]([N+](=O)[O-])CC1=O + [H] | 92.5
- cyclopropyl: O=C1CC([N+](=O)[O-])CCN1C1CC1 | O=C1C[C]([N+](=O)[O-])CCN1C1CC1 + [H] | 93.0
- carbamoyl: NC(=O)N1CCC([N+](=O)[O-])CC1=O | NC(=O)N1CC[C]([N+](=O)[O-])CC1=O + [H] | 93.0
- tert-butyl: CC(C)(C)N1CCC([N+](=O)[O-])CC1=O | CC(C)(C)N1CC[C]([N+](=O)[O-])CC1=O + [H] | 93.2
- H: O=C1CC([N+](=O)[O-])CCN1 | O=C1C[C]([N+](=O)[O-])CCN1 + [H] | 93.8
- ethyl: CCN1CCC([N+](=O)[O-])CC1=O | CCN1CC[C]([N+](=O)[O-])CC1=O + [H] | 93.8
- benzyl: O=C1CC([N+](=O)[O-])CCN1Cc1ccccc1 | O=C1C[C]([N+](=O)[O-])CCN1Cc1ccccc1 + [H] | 94.0
- trifluoromethyl: O=C1CC([N+](=O)[O-])CCN1C(F)(F)F | O=C1C[C]([N+](=O)[O-])CCN1C(F)(F)F + [H] | 94.2
- vinyl: C=CN1CCC([N+](=O)[O-])CC1=O | C=CN1CC[C]([N+](=O)[O-])CC1=O + [H] | 94.3
- methylthio: CSN1CCC([N+](=O)[O-])CC1=O | CSN1CC[C]([N+](=O)[O-])CC1=O + [H] | 94.3
- amino: NN1CCC([N+](=O)[O-])CC1=O | NN1CC[C]([N+](=O)[O-])CC1=O + [H] | 94.4
- cyano: N#CN1CCC([N+](=O)[O-])CC1=O | N#CN1CC[C]([N+](=O)[O-])CC1=O + [H] | 94.6

### Proton affinity

substituent: molecule | product | proton affinity (kcal/mol)
- nitro: O=C(NC([N+](=O)[O-])C(F)(F)F)c1ccccc1 | O=[N+]([O-])C(NC(=[OH+])c1ccccc1)C(F)(F)F | 199.9
- cyano: N#CC(NC(=O)c1ccccc1)C(F)(F)F | N#CC(NC(=[OH+])c1ccccc1)C(F)(F)F | 200.8
- fluoro: O=C(NC(F)C(F)(F)F)c1ccccc1 | [OH+]=C(NC(F)C(F)(F)F)c1ccccc1 | 201.2
- trifluoromethyl: O=C(NC(C(F)(F)F)C(F)(F)F)c1ccccc1 | [OH+]=C(NC(C(F)(F)F)C(F)(F)F)c1ccccc1 | 204.0
- mercapto: O=C(NC(S)C(F)(F)F)c1ccccc1 | [OH+]=C(NC(S)C(F)(F)F)c1ccccc1 | 208.6
- hydroxy: O=C(NC(O)C(F)(F)F)c1ccccc1 | OC(NC(=[OH+])c1ccccc1)C(F)(F)F | 208.6
- formyl: O=CC(NC(=O)c1ccccc1)C(F)(F)F | O=CC(NC(=[OH+])c1ccccc1)C(F)(F)F | 208.8
- methoxy: COC(NC(=O)c1ccccc1)C(F)(F)F | COC(NC(=[OH+])c1ccccc1)C(F)(F)F | 209.1
- ethynyl: C#CC(NC(=O)c1ccccc1)C(F)(F)F | C#CC(NC(=[OH+])c1ccccc1)C(F)(F)F | 209.4
- cyclopropyl: O=C(NC(C1CC1)C(F)(F)F)c1ccccc1 | [OH+]=C(NC(C1CC1)C(F)(F)F)c1ccccc1 | 213.5
- methoxycarbonyl: COC(=O)C(NC(=O)c1ccccc1)C(F)(F)F | COC(=O)C(NC(=[OH+])c1ccccc1)C(F)(F)F | 214.2
- carbamoyl: NC(=O)C(NC(=O)c1ccccc1)C(F)(F)F | NC(=O)C(NC(=[OH+])c1ccccc1)C(F)(F)F | 215.1